## Computed geometry of C#C[C@@H](c1cncnc1Cl)c1cc(S)[nH]c1O, C11H8ClN3OS (gas phase, Å, at the energy minimum)

25
C#C[C@@H](c1cncnc1Cl)c1cc(S)[nH]c1O
C 1.5477 2.6883 -1.4840
C 1.3296 1.5609 -1.1134
C 1.0350 0.1967 -0.6573
C 1.2858 0.0572 0.8333
C 0.9104 1.0470 1.7355
N 1.0633 0.9408 3.0553
C 1.6135 -0.1936 3.4784
N 2.0173 -1.2145 2.7223
C 1.8447 -1.0749 1.4212
Cl 2.3616 -2.4053 0.4424
C -0.3723 -0.2143 -1.0061
C -0.8484 -1.5496 -1.1736
C -2.1985 -1.4915 -1.4036
S -3.3527 -2.7507 -1.7459
N -2.5620 -0.1561 -1.3938
C -1.4693 0.6075 -1.1516
O -1.6308 1.9456 -1.0905
H 1.7745 3.6708 -1.8194
H 1.7241 -0.4707 -1.1762
H 0.4690 1.9667 1.3708
H 1.7511 -0.3053 4.5447
H -0.2635 -2.4518 -1.1229
H -3.7860 -2.9540 -0.4931
H -3.4828 0.1978 -1.5785
H -0.7612 2.3529 -1.1941

Rotational constants (GHz): 0.512, 0.277, 0.226